**Acidities, calculated (gas phase, 298.15 K, from a machine-learned potential, ±0.5 kcal/mol)**

**OCc1ccc(O)o1**

| ion formed | atom | deprotonation enthalpy (kcal/mol) |
| --- | --- | --- |
| [O-]c1ccc(CO)o1 | O | 334.5 |
| [O-]Cc1ccc(O)o1 | O | 369.9 |

**CN(C)C1CCN(N)C1**

| ion formed | atom | deprotonation enthalpy (kcal/mol) |
| --- | --- | --- |
| CN(C)C1CCN([NH-])C1 | N | 390.3 |

**C=COC(=O)CC(N)=O**

| ion formed | atom | deprotonation enthalpy (kcal/mol) |
| --- | --- | --- |
| C=COC(=O)[CH-]C(N)=O | C | 337.2 |
| C=COC(=O)CC([NH-])=O | N | 353.7 |

**CSCCCCC(C)=O**

| ion formed | atom | deprotonation enthalpy (kcal/mol) |
| --- | --- | --- |
| CSCCC[CH-]C(C)=O | C | 361.4 |
| [CH2-]C(=O)CCCCSC | C | 362.1 |

**CC(=O)OC(C)C**

| ion formed | atom | deprotonation enthalpy (kcal/mol) |
| --- | --- | --- |
| [CH2-]C(=O)OC(C)C | C | 372.6 |

**CC(CS)CCl**

| ion formed | atom | deprotonation enthalpy (kcal/mol) |
| --- | --- | --- |
| CC(C[S-])CCl | S | 347.5 |

**FC(F)COCS**

| ion formed | atom | deprotonation enthalpy (kcal/mol) |
| --- | --- | --- |
| FC(F)COC[S-] | S | 342.2 |